Calculated tautomers (isolated molecules, 298.15 K, ±2 kJ/mol):

tautomer A	tautomer B	ΔH (A to B) (kJ/mol)	ΔG (A to B) (kJ/mol)	B at equilibrium (%)
CSC(O)CC(C)=O	C=C(O)CC(O)SC	49.5	52.1	<1
CSC(O)CC(C)=O	CSC(O)C=C(C)O	32.7	34.2	<1
C=CC1CC(OC(C)=O)CCC1=O	CC=C1CC(OC(C)=O)CCC1=O	-15.0	-16.8	>99
C=CC1CC(OC(C)=O)CCC1=O	C=C(O)OC1CCC(=O)C(=CC)C1	95.4	96.8	<1
C=CC1CC(OC(C)=O)CCC1=O	C=CC1CC(OC(=C)O)CC=C1O	147.1	150.5	<1
C=CC1CC(OC(C)=O)CCC1=O	C=C(O)OC1CC=C(O)C(=CC)C1	124.9	126.3	<1
C=CCC(CN)=NO	C=CCC(CN)N=O	71.3	69.4	<1